**Bonds broken and formed (computed, gas phase, 298.15 K, bond dissociation enthalpies in kJ/mol, ±2 kJ/mol)**

O=C(CCO)OCCO + [H][H] (hydrogen) -> CO (methanol) + CC(=O)OCCO; broken C-C in O=C(CCO)OCCO 356.3, H-H in [H][H] (hydrogen) 435.4; formed C-H in CO (methanol) 401.6, C-H in CC(=O)OCCO 412.4; ΔH 791.7 - 814.0 = -22.3 kJ/mol